**Bond lengths and angles (computed, gas phase, atoms numbered as in the SMILES, hydrogens last)**

c1n[nH]c2c1CC[C@@H]1CCC[C@H]21

bond: length (Å)
C1:N2: 1.329
N2:N3: 1.348
N3:C4: 1.355
C4:C5: 1.377
C5-C6: 1.493
C6-C7: 1.530
C7-C8: 1.528
C8-C9: 1.528
C9-C10: 1.525
C10-C11: 1.537
C11-C12: 1.557
C5:C1: 1.412
C12-C8: 1.551
C12-C4: 1.491
C1-H13: 1.077
N3-H14: 1.003
C6-H15: 1.090
C6-H16: 1.093
C7-H17: 1.092
C7-H18: 1.093
C8-H19: 1.094
C9-H20: 1.090
C9-H21: 1.093
C10-H22: 1.088
C10-H23: 1.092
C11-H24: 1.090
C11-H25: 1.089
C12-H26: 1.092

angle: value (degrees)
N2-C1-C5: 111.9
C1-N2-N3: 104.2
N2-N3-C4: 113.1
N3-C4-C5: 106.3
N3-C4-C12: 125.9
C5-C4-C12: 127.8
C4-C5-C6: 122.4
C4-C5-C1: 104.6
C6-C5-C1: 133.0
C5-C6-C7: 108.8
C6-C7-C8: 113.2
C7-C8-C9: 115.7
C7-C8-C12: 114.6
C9-C8-C12: 103.4

c1n[nH]c2c1CC[C@@H]1CCNC[C@H]21

bond: length (Å)
C1:N2: 1.329
N2:N3: 1.348
N3:C4: 1.355
C4:C5: 1.377
C5-C6: 1.495
C6-C7: 1.531
C7-C8: 1.534
C8-C9: 1.529
C9-C10: 1.526
C10-N11: 1.460
N11-C12: 1.455
C12-C13: 1.540
C5:C1: 1.411
C13-C8: 1.543
C13-C4: 1.489
C1-H14: 1.077
N3-H15: 1.003
C6-H16: 1.091
C6-H17: 1.093
C7-H18: 1.092
C7-H19: 1.092
C8-H20: 1.095
C9-H21: 1.094
C9-H22: 1.093
C10-H23: 1.090
C10-H24: 1.092
N11-H25: 1.014
C12-H26: 1.091
C12-H27: 1.092
C13-H28: 1.096

angle: value (degrees)
N2-C1-C5: 111.9
C1-N2-N3: 104.2
N2-N3-C4: 113.0
N3-C4-C5: 106.4
N3-C4-C13: 126.9
C5-C4-C13: 126.7
C4-C5-C6: 122.6
C4-C5-C1: 104.5
C6-C5-C1: 132.9
C5-C6-C7: 109.4
C6-C7-C8: 111.7
C7-C8-C9: 112.8
C7-C8-C13: 111.2
C9-C8-C13: 110.0